# Electron affinities of radicals, calculated (isolated molecules, 298.15 K, from a machine-learned potential, ±0.02 eV)

| radical | anion | electron affinity (eV) |
| --- | --- | --- |
| C[Si](C)(C)C([O])CF | C[Si](C)(C)C([O-])CF | 1.913 |
| C[Si](C)(C)C([O])COc1ccccc1 | C[Si](C)(C)C([O-])COc1ccccc1 | 1.953 |